Conformers, calculated (isolated molecules, atoms numbered as in the SMILES, hydrogens last, from a machine-learned potential, ±0.004 eV)

CC(C)(C)[C@]12CCCC[C@@H]1C2

conformer: shape, energy above the lowest (eV)
- 1: C1-C2-C5-C6 -79°, 0.000
- 2: C1-C2-C5-C6 -73°, 0.058

CC(C)(C)[C@]12CCCC[C@@H]1CC[C@H](Cl)C2

- 1: C1-C2-C5-C6 -162°, 0.000
- 2: C1-C2-C5-C6 45°, 0.035
- 3: C1-C2-C5-C6 49°, 0.149
- 4: C1-C2-C5-C6 -77°, 0.216

CC(C)(C)[C@]12CCCC[C@@H]1CC[C@@H](Cl)C2

- 1: C1-C2-C5-C6 87°; C2 on C5 axial; C15 on C5 equatorial; C11 on C10 equatorial; C2 on C5 axial; C6 on C5 equatorial; C9 on C10 equatorial; Cl14 on C13 equatorial, 0.000
- 2: C1-C2-C5-C6 164°, 0.168
- 3: C1-C2-C5-C6 -164°, 0.204
- 4: C1-C2-C5-C6 168°, 0.299

CC(C)(C)[C@]12CCCC[C@@H]1CCC2

- 1: C1-C2-C5-C6 -155°; C2 on C5 axial; C13 on C5 equatorial; C11 on C10 equatorial, 0.000
- 2: C1-C2-C5-C6 175°, 0.151

CC(C)(C)[C@]12CCCC[C@H]1CCCO2

- 1: C1-C2-C5-C6 -43°; C2 on C5 axial; O14 on C5 equatorial; C11 on C10 axial; C2 on C5 equatorial; C6 on C5 axial; C9 on C10 equatorial, 0.000
- 2: C1-C2-C5-C6 -77°; C2 on C5 equatorial; O14 on C5 axial; C11 on C10 equatorial; C2 on C5 axial; C6 on C5 equatorial; C9 on C10 axial, 0.085
- 3: C1-C2-C5-C6 -158°; C2 on C5 equatorial; O14 on C5 axial; C11 on C10 equatorial; C2 on C5 axial; C6 on C5 equatorial; C9 on C10 axial, 0.147
- 4: C1-C2-C5-C6 -66°, 0.160
- 5: C1-C2-C5-C6 44°, 0.166

CC(C)(C)[C@]12CCCC[C@H]1OCC2

- 1: C1-C2-C5-C6 -172°, 0.000
- 2: C1-C2-C5-C6 -65°, 0.183